Geometry (computed, gas phase, Å, at the energy minimum)

C[Si](C)(C)[C@@H]1CCCC[C@@H]2OCS[C@@]23CCC[C@@H]13, C15H28OSSi

46
C[Si](C)(C)[C@@H]1CCCC[C@@H]2OCS[C@@]23CCC[C@@H]13 C15H28OSSi
C -1.1966 -0.4514 -2.6134
C -1.7977 -1.5392 -0.3475
H -1.4178 -2.7831 2.1825
H -2.2584 -0.4608 1.4646
C 1.5615 2.5710 0.2340
H -2.5337 -2.2259 0.0740
H 1.3256 -2.8572 0.6708
H 0.3101 3.4485 -1.3653
O -0.8485 1.8548 -3.3305
H 2.3670 3.1612 -0.1976
Si 0.4546 -1.1255 2.2336
C 0.3736 1.5900 -3.9645
S 1.5977 1.2283 -2.6533
C 1.2054 -0.1937 3.6767
H -0.2397 -0.9791 -2.6364
H -0.4802 -2.8892 3.6710
H -1.5636 -0.4158 -3.6411
H 2.5921 -1.7006 1.0757
C -1.6885 -0.2941 0.5495
H -1.6600 -1.5993 3.4676
C 1.9626 1.0763 0.3002
C 0.3037 2.6261 -0.6548
H 2.1240 -2.9410 2.2376
C 1.7438 -2.2544 1.4790
H -0.5992 2.7169 -0.0444
H -0.3269 1.0503 1.4842
H -3.1578 -0.6922 -1.7726
H -0.8480 -2.0831 -0.3545
H -2.4015 -2.1798 -2.2987
H 2.8230 0.8864 -0.3421
C -0.2565 0.0974 0.9435
H 2.2435 0.7725 1.3062
C -0.9090 -2.1945 2.9459
H 2.0885 0.3832 3.4029
H 0.4783 0.4977 4.1073
C 0.7342 0.3061 -0.2245
C -0.9796 1.0038 -2.1872
H 0.6604 2.4725 -4.5287
H 1.0223 -0.6555 -0.6521
H -1.8628 1.3906 -1.6820
H -2.1847 0.5467 0.0621
C 0.2815 1.2649 -1.3527
H 0.3073 0.7246 -4.6274
H 1.4984 -0.8937 4.4617
C -2.2083 -1.2362 -1.7841
H 1.3599 2.9753 1.2251

Rotational constants (GHz): 0.577, 0.273, 0.221

C[Si](C)(C)[C@@H]1CCCC[C@@H]2OCS[C@]23CCC[C@@H]13, C15H28OSSi

46
C[Si](C)(C)[C@@H]1CCCC[C@@H]2OCS[C@]23CCC[C@@H]13 C15H28OSSi
C -0.5932 -1.1779 -2.8642
C -0.6883 -3.6432 0.9261
C -3.1340 1.5383 0.1590
H -2.2450 3.5530 2.3598
H 3.1747 0.9890 1.7436
H 2.8578 -0.1278 -0.6880
C -0.1289 0.7159 0.5197
H -1.5932 2.0536 3.0134
H 1.3693 -1.9272 -2.2737
H -2.0022 -0.1286 -1.5761
H -0.8765 -3.4876 1.9906
Si -1.3958 2.1271 0.5341
H 1.0949 1.9762 1.7794
H -3.3261 0.5631 0.6101
H -0.0722 -0.8235 -3.7522
H 2.9538 -2.5598 1.1301
H 4.0686 -0.6211 0.4514
C 2.4882 -2.0281 0.2979
H -3.8535 2.2466 0.5743
S -1.5491 -2.3082 -0.0083
H 0.7228 -1.6664 1.4294
H 2.7979 -2.5415 -0.6132
H 0.9760 0.1455 -1.2048
C -0.9811 -0.0031 -1.9327
H 1.6188 1.9033 0.1168
H -0.9060 3.1518 -1.6880
C -1.4270 2.8357 2.2699
C 0.0099 -0.1191 -0.7656
C 0.0697 -1.6444 -0.5884
H -0.4973 0.0553 1.3170
H -0.5056 3.3561 2.5307
H -1.4802 -1.7114 -3.1991
H 0.1106 -3.1591 -2.1688
H -3.3291 1.4581 -0.9093
C 2.9898 -0.5783 0.2964
H -0.9208 0.9624 -2.4334
C 1.2432 1.2889 0.9428
C 0.9978 -2.1719 0.4957
C 2.3784 0.3413 1.3709
C -0.9083 3.4919 -0.6520
H 2.0599 -0.2518 2.2326
C 0.3197 -2.1027 -2.0242
O 0.6809 -3.5538 0.6370
H -1.0463 -4.6201 0.6160
H 0.0863 3.8777 -0.4233
H -1.6094 4.3255 -0.5794

Rotational constants (GHz): 0.493, 0.286, 0.246

C[Si](C)(C)[C@@H]1CCCC[C@H]2OCS[C@@]23CCC[C@H]13, C15H28OSSi

46
C[Si](C)(C)[C@@H]1CCCC[C@H]2OCS[C@@]23CCC[C@H]13 C15H28OSSi
H 0.1932 -2.4898 -2.2449
H 0.6230 -4.0375 -1.5201
H -0.6610 -0.3646 1.9977
H -1.8903 3.3518 1.0413
H -1.4196 -2.5756 1.7924
S -1.4608 -0.1509 -1.9408
C 0.9895 -0.5276 0.5730
H 1.5135 -3.0773 2.4123
C 1.7061 0.4002 -1.7571
H 2.0761 -0.6121 0.7286
C -0.6046 2.2280 2.3367
H -3.5696 1.0511 -2.3094
H 0.8601 -0.8168 2.6887
C -3.0070 0.7347 -1.4363
H 1.8715 -2.8284 -1.7943
H 1.2805 1.4797 -0.0051
H 0.8707 1.2621 3.5115
H 1.5325 -0.5830 -2.1899
H -1.4624 -3.7814 0.5123
O -2.6424 1.8727 -0.6995
H -0.2395 3.2569 0.4722
H 1.4793 1.7607 1.9616
C 0.8301 -2.9647 -1.5001
H -1.9682 -2.1269 0.1680
H -1.7237 0.6674 0.6668
C 1.6349 -3.3451 1.3619
C -1.2534 -2.7307 0.7255
H 0.8832 1.0737 -3.6601
C 0.6150 1.3046 2.4512
C -0.0001 2.1587 -1.9980
H 2.7727 0.4792 -1.5460
H 1.4188 -4.4110 1.2681
H 1.9709 2.2421 -2.9337
Si 0.5123 -2.3450 0.2372
C 0.4069 -0.1427 1.9592
H 0.3282 3.0403 -1.4443
H -0.4046 3.1257 2.9253
C -0.4684 1.0788 -1.0120
H -1.4525 1.7313 2.8182
H -0.7901 2.4666 -2.6779
C 0.8749 0.5767 -0.4804
C -1.4723 1.5317 0.0421
H 2.6840 -3.1970 1.0988
C -1.0377 2.6793 0.9401
H -3.5992 0.0471 -0.8277
C 1.1993 1.5068 -2.7130

Rotational constants (GHz): 0.455, 0.322, 0.277

C[Si](C)(C)[C@@H]1CCCCC[C@@H](/N=C/c2ccco2)C1, C16H27NOSi

46
C[Si](C)(C)[C@@H]1CCCCC[C@@H](/N=C/c2ccco2)C1 C16H27NOSi
C -2.7300 -0.9015 -0.7880
H -0.7398 -2.3394 -2.9585
C 2.1226 0.9898 0.9014
C -1.5880 3.7654 -1.5234
H 4.0172 -1.8832 1.4321
H -3.6118 -1.3879 -1.2091
H 0.4995 1.3898 2.2535
C -0.5346 2.9200 0.6828
C 2.8056 -1.6918 -0.3309
C -1.2411 3.8204 -0.2075
C -2.2911 4.9750 -1.8001
C 1.4181 -2.2322 0.0475
Si -1.3464 -2.1410 -0.5610
H 3.3947 -2.5085 -0.7540
N -0.0524 1.8194 0.2661
O -1.6849 4.9859 0.3484
H -2.4282 -0.1027 -1.4679
C -1.8137 -3.3785 0.7636
H 0.4312 -0.5533 -0.8878
H 4.5208 -0.6123 0.3425
H -1.0886 -0.2273 1.3528
C 2.9317 -0.0549 1.6810
H 3.6787 0.4372 2.3046
H -1.3621 2.9553 -2.1928
H -2.0053 -2.8813 1.7161
C 3.6415 -1.0787 0.7947
C 0.2332 -1.2434 -0.0581
C -1.0849 -3.0311 -2.1879
H -0.4515 3.2482 1.7245
H 1.4439 -2.6553 1.0573
C -2.3176 5.6713 -0.6346
H 2.6821 -0.9711 -1.1426
C 0.6321 0.9820 1.2396
H -2.7281 6.6235 -0.3546
C -0.0190 -0.4053 1.2093
H -3.0278 -0.4360 0.1520
H 2.5008 1.9962 1.0879
H 0.2991 -0.9750 2.0846
H 2.2195 0.8289 -0.1724
H -0.3530 -3.8356 -2.1094
H -2.7156 -3.9280 0.4890
H -1.0161 -4.1063 0.9216
H 2.2759 -0.5829 2.3743
H 1.2244 -3.0788 -0.6163
H -2.7196 5.2865 -2.7357
H -2.0213 -3.4715 -2.5347

Rotational constants (GHz): 0.436, 0.193, 0.150

C[Si](C)(C)[C@@H]1CCCCC[C@H](/N=C\c2ccco2)C1, C16H27NOSi

46
C[Si](C)(C)[C@@H]1CCCCC[C@H](/N=C\c2ccco2)C1 C16H27NOSi
H -1.2120 -2.7709 0.2344
H 1.6322 1.1313 -0.2511
H -2.0936 1.5579 -0.9549
H 1.0991 2.4822 -1.8558
C 2.4707 -2.0839 -1.1812
Si 0.6054 -1.9408 -1.2345
O -0.8978 -0.6184 2.7552
C -0.1620 -0.3665 4.8467
H -1.6452 2.3427 -3.1797
H 0.2465 -2.4590 1.1755
C -1.6288 2.5410 -1.0342
H 2.7763 -3.1308 -1.2237
H 0.3470 0.0420 5.7021
H -1.2131 3.3350 0.9267
H 0.1685 3.3776 -0.1297
C -0.9675 2.7126 -2.4051
C -0.1231 -2.8528 0.2284
C 0.4450 0.5433 -2.5227
H -0.9798 -0.1252 -1.0448
H 1.1653 1.7769 3.9212
H -0.8506 3.7840 -2.5887
N 0.5849 1.9596 2.0065
H -0.2228 0.1404 -3.2896
H 0.1875 -3.7905 -2.8293
H -2.4508 3.2565 -0.9778
H 0.4210 -2.2731 -3.6943
H -1.9950 -2.3527 2.9784
H 1.4563 0.2412 -2.8182
H -1.0566 0.9121 1.1492
H 2.9378 -1.5700 -2.0225
H 0.1316 -3.9133 0.1834
C -1.3845 -1.6409 3.5025
H -1.1160 -2.6063 -2.8969
C 0.5538 1.3522 3.1262
H -1.2101 -2.2141 5.5917
C -0.0338 -2.7221 -2.8107
C -0.6895 2.7657 0.1569
C -0.9705 -1.5390 4.7902
C -0.1492 0.1620 3.5877
C 0.7417 0.5725 0.0484
H 1.0944 -0.1734 0.7679
C 0.4012 2.0670 -2.5854
H 2.8765 -1.6571 -0.2628
C 0.1069 -0.1228 -1.1744
H 0.7865 2.3684 -3.5628
C -0.1837 1.4995 0.8517

Rotational constants (GHz): 0.415, 0.258, 0.184

C[Si](C)(C)C1CCCCCC1, C10H22Si

33
C[Si](C)(C)C1CCCCCC1 C10H22Si
H 0.2308 2.8683 1.9517
H 2.8642 -2.7844 1.0059
C -2.3104 0.6791 -0.8359
C 2.1826 -1.9664 1.2458
H 1.3215 0.7247 1.6043
H -0.3596 -3.3488 -0.2866
H -2.9145 -0.2299 -0.7846
H -2.6652 1.2305 -1.7102
H -0.7798 1.5288 2.4494
C 0.3755 -2.9494 -0.9875
H 1.5103 -2.3163 2.0311
C 0.5923 1.0660 0.8643
C -0.8487 0.2951 -1.0783
C -0.0565 -0.1412 0.1683
H -0.8425 -0.4882 -1.8418
H -1.1492 3.0248 -0.1834
H 2.9481 0.1250 -1.1591
H -3.5538 1.9775 0.3184
H 1.8957 -0.4450 -2.4544
C 2.4191 -0.7472 -1.5459
C -0.3583 2.0295 1.5721
H -1.9919 3.3724 1.3082
H -2.6540 0.8429 1.2881
Si 1.2309 -1.4427 -0.2785
C -1.5205 2.5688 0.7394
C -2.5749 1.5064 0.4231
H -0.7407 -0.6315 0.8753
H 2.7794 -1.1510 1.6554
H -0.3191 1.1403 -1.5264
H 1.1622 1.6203 0.1110
H 1.1008 -3.7390 -1.1912
H 3.1669 -1.4912 -1.8258
H -0.1406 -2.7281 -1.9222

Rotational constants (GHz): 1.513, 0.575, 0.502